## Conformers, calculated (gas phase, atoms numbered as in the SMILES, hydrogens last, from a machine-learned potential, ±0.004 eV)

### CP(C)C1CC1

| conformer | shape | relative energy (eV) |
| --- | --- | --- |
| 1 | C1-P2-C4-C5 -96° | 0.000 |
| 2 | C1-P2-C4-C5 63° | 0.088 |

17
CP(C)C1CC1 conformer 1, 0.000 eV
C 0.8402 -1.2898 -1.4637
P 0.4089 0.3900 -0.8587
C 1.9654 0.7846 0.0330
C -0.6377 -0.0581 0.5498
C -2.1332 -0.0890 0.3489
C -1.5152 1.0124 1.1517
H 1.5993 -1.2146 -2.2417
H 1.2181 -1.9249 -0.6607
H -0.0434 -1.7555 -1.8977
H 2.2515 -0.0125 0.7212
H 2.7695 0.9340 -0.6869
H 1.8377 1.7090 0.5944
H -0.2356 -0.7887 1.2440
H -2.5078 0.1586 -0.6337
H -2.6886 -0.8506 0.8735
H -1.6521 1.0002 2.2220
H -1.4770 1.9950 0.7042

17
CP(C)C1CC1 conformer 2, 0.088 eV
C 1.2123 1.6518 -0.6394
P 1.1227 -0.1810 -0.7431
C -0.4082 -0.3185 -1.7492
C 0.5059 -0.5415 0.9372
C -0.8234 -0.0805 1.4758
C -0.5958 -1.5364 1.1904
H 2.0045 1.9407 0.0502
H 1.4560 2.0585 -1.6204
H 0.2702 2.0820 -0.2969
H -0.1855 0.0890 -2.7351
H -1.2508 0.2350 -1.3327
H -0.6885 -1.3616 -1.8817
H 1.3097 -0.5661 1.6626
H -0.8616 0.2353 2.5071
H -1.4821 0.4622 0.8139
H -0.4836 -2.2099 2.0260
H -1.1018 -1.9591 0.3354

### CP(C)[C@@H]1C[C@@H]1Br

| conformer | shape | relative energy (eV) |
| --- | --- | --- |
| 1 | C1-P2-C4-C5 -101° | 0.000 |
| 2 | C1-P2-C4-C5 0° | 0.087 |
| 3 | C1-P2-C4-C5 133° | 0.133 |

17
CP(C)[C@@H]1C[C@@H]1Br conformer 1, 0.000 eV
C -0.6931 1.4137 -1.4796
P -0.0540 -0.2469 -1.0185
C -1.6472 -1.0895 -0.6682
C 0.4339 0.1449 0.6933
C 1.8999 0.4030 0.9905
C 1.2328 -0.8157 1.5215
Br 1.7095 -2.5434 0.8491
H 0.1377 2.1129 -1.5643
H -1.4086 1.7965 -0.7501
H -1.1806 1.3510 -2.4519
H -2.2814 -0.5042 -0.0004
H -2.1798 -1.2564 -1.6041
H -1.4467 -2.0588 -0.2139
H -0.2855 0.7255 1.2628
H 2.1631 1.1798 1.6930
H 2.5842 0.2640 0.1658
H 1.0156 -0.8764 2.5750

17
CP(C)[C@@H]1C[C@@H]1Br conformer 2, 0.087 eV
C -1.2228 0.6532 1.1956
P 0.2680 -0.4170 1.1606
C 1.5334 0.9015 1.3765
C 0.5245 -0.6915 -0.6372
C -0.3357 -0.1262 -1.7498
C -0.3296 -1.5919 -1.4716
Br -1.8839 -2.4198 -0.7194
H -1.1223 1.5225 0.5446
H -2.1065 0.0845 0.9136
H -1.3562 0.9964 2.2215
H 1.4427 1.3103 2.3826
H 1.4134 1.7095 0.6536
H 2.5318 0.4770 1.2783
H 1.5823 -0.7798 -0.8614
H 0.1383 0.2145 -2.6589
H -1.2201 0.4212 -1.4600
H 0.1429 -2.2644 -2.1685

17
CP(C)[C@@H]1C[C@@H]1Br conformer 3, 0.133 eV
C 0.9479 -1.6634 -1.0046
P 0.9011 0.1729 -1.0023
C 1.7191 0.5317 0.6002
C -0.8776 0.4725 -0.6775
C -1.3686 1.4662 0.3568
C -1.7840 0.0384 0.4406
Br -1.2350 -1.0488 1.9195
H 0.3785 -2.0310 -1.8577
H 1.9817 -1.9840 -1.1325
H 0.5451 -2.0970 -0.0914
H 2.7658 0.2465 0.4895
H 1.2943 -0.0009 1.4477
H 1.6943 1.6036 0.7911
H -1.4125 0.5155 -1.6205
H -2.1101 2.2009 0.0805
H -0.6434 1.7964 1.0857
H -2.7966 -0.2193 0.1749

### CP(C)[C@@H]1C[C@H]1Br

| conformer | shape | relative energy (eV) |
| --- | --- | --- |
| 1 | C1-P2-C4-C5 164° | 0.000 |
| 2 | C1-P2-C4-C5 137° | 0.071 |
| 3 | C1-P2-C4-C5 37° | 0.087 |

17
CP(C)[C@@H]1C[C@H]1Br conformer 1, 0.000 eV
C 0.0623 -0.2021 -2.1182
P -0.8657 0.2589 -0.6030
C -1.6668 -1.3523 -0.2378
C 0.4928 0.1771 0.6016
C 0.3110 0.8246 1.9618
C 1.1997 1.4520 0.9470
Br 3.0906 1.4133 1.2124
H -0.6369 -0.3532 -2.9401
H 0.7356 0.6091 -2.3919
H 0.6445 -1.1137 -1.9757
H -2.1314 -1.3117 0.7464
H -2.4480 -1.5438 -0.9726
H -0.9507 -2.1748 -0.2597
H 1.1158 -0.7109 0.5900
H 0.7822 0.3395 2.8025
H -0.6275 1.3196 2.1687
H 0.8927 2.3685 0.4687

17
CP(C)[C@@H]1C[C@H]1Br conformer 2, 0.071 eV
C 1.8345 0.8799 0.7128
P 0.6750 -0.4843 1.1219
C 0.9773 -1.5650 -0.3326
C -0.8967 0.3301 0.6612
C -1.9958 -0.3763 -0.1039
C -1.2428 0.7479 -0.7319
Br -2.1287 2.4201 -1.0063
H 1.6834 1.2538 -0.3009
H 1.6923 1.6999 1.4153
H 2.8593 0.5241 0.8142
H 0.9137 -1.0415 -1.2876
H 0.2844 -2.4045 -0.3322
H 1.9835 -1.9716 -0.2339
H -1.2578 0.9997 1.4323
H -3.0126 -0.1860 0.2026
H -1.8075 -1.3681 -0.4889
H -0.5616 0.5418 -1.5420

17
CP(C)[C@@H]1C[C@H]1Br conformer 3, 0.087 eV
C -0.5964 -1.7558 0.1028
P -0.8664 -0.3308 -1.0242
C 0.6663 -0.4746 -2.0259
C -0.3726 1.0779 0.0362
C 0.7739 1.0626 1.0273
C -0.6382 1.0922 1.5061
Br -1.3127 2.6840 2.3206
H 0.3790 -1.7452 0.5907
H -1.3807 -1.8010 0.8567
H -0.6684 -2.6632 -0.4962
H 1.5566 -0.5378 -1.3984
H 0.7564 0.3899 -2.6821
H 0.6042 -1.3654 -2.6502
H -0.5284 2.0333 -0.4494
H 1.3498 1.9701 1.1261
H 1.3269 0.1458 1.1755
H -1.0494 0.2179 1.9845

### CP(C)[C@@H]1C[C@@H]1C(C)(C)C

| conformer | shape | relative energy (eV) |
| --- | --- | --- |
| 1 | C1-P2-C4-C5 -83°; C5-C6-C7-C8 -140° | 0.000 |
| 2 | C1-P2-C4-C5 -21°; C5-C6-C7-C8 -152° | 0.112 |

### CP(C)[C@@H]1C[C@H]1C(C)(C)C

| conformer | shape | relative energy (eV) |
| --- | --- | --- |
| 1 | C1-P2-C4-C5 162°; C5-C6-C7-C8 152° | 0.000 |
| 2 | C1-P2-C4-C5 137°; C5-C6-C7-C8 43° | 0.084 |
| 3 | C1-P2-C4-C5 -64°; C5-C6-C7-C8 28° | 0.088 |

### CP(C)[C@@H]1C[C@@H]1C=O

| conformer | shape | relative energy (eV) |
| --- | --- | --- |
| 1 | C1-P2-C4-C5 -98°; C5-C6-C7-O8 150° | 0.000 |
| 2 | C1-P2-C4-C5 119°; C5-C6-C7-O8 -11° | 0.167 |
| 3 | C1-P2-C4-C5 122°; C5-C6-C7-O8 150° | 0.176 |

19
CP(C)[C@@H]1C[C@@H]1C=O conformer 1, 0.000 eV
C -1.8294 1.3002 -0.9685
P -0.0634 0.8677 -0.7194
C 0.1775 -0.2604 -2.1468
C -0.2900 -0.3811 0.5888
C -0.1121 0.0024 2.0230
C 0.8929 -0.9244 1.3854
C 2.2529 -0.4098 1.1317
O 3.2415 -1.1067 1.1332
H -1.9261 1.9265 -1.8547
H -2.4495 0.4111 -1.0939
H -2.1899 1.8684 -0.1123
H 0.1807 0.3179 -3.0700
H 1.1424 -0.7579 -2.0554
H -0.6083 -1.0150 -2.2032
H -1.0484 -1.1316 0.3900
H 0.2222 1.0113 2.2249
H -0.7740 -0.4219 2.7615
H 0.8566 -1.9720 1.6450
H 2.3245 0.6753 0.9408

19
CP(C)[C@@H]1C[C@@H]1C=O conformer 2, 0.167 eV
C -1.2968 -0.6909 -1.5731
P 0.3238 -1.2704 -0.9308
C -0.1704 -1.9513 0.6972
C 1.1624 0.3120 -0.5267
C 1.6341 0.7080 0.8352
C 0.6257 1.5872 0.1518
C -0.7475 1.6804 0.6862
O -1.2177 0.9559 1.5352
H -1.8877 -1.5609 -1.8586
H -1.8609 -0.1085 -0.8464
H -1.1316 -0.0930 -2.4687
H -0.7447 -1.2607 1.3091
H -0.7639 -2.8445 0.5003
H 0.7223 -2.2655 1.2363
H 1.8546 0.5726 -1.3184
H 1.2429 0.1471 1.6721
H 2.6380 1.0872 0.9487
H 0.9760 2.5014 -0.3074
H -1.3585 2.4941 0.2580

19
CP(C)[C@@H]1C[C@@H]1C=O conformer 3, 0.176 eV
C 0.1605 0.3818 -2.1246
P 1.3541 -0.1817 -0.8494
C 0.7054 -1.8653 -0.5132
C 0.8382 0.8105 0.6043
C 0.4114 0.2465 1.9194
C -0.5565 1.1214 1.1561
C -1.7735 0.4998 0.6091
O -2.8193 1.0884 0.4566
H 0.3522 -0.1631 -3.0488
H -0.8802 0.2326 -1.8372
H 0.3215 1.4408 -2.3217
H 0.9624 -2.4816 -1.3748
H 1.2117 -2.2887 0.3531
H -0.3720 -1.9204 -0.3651
H 1.4797 1.6789 0.6955
H 0.1700 -0.8073 1.9528
H 0.8370 0.6458 2.8270
H -0.7058 2.1343 1.5016
H -1.6968 -0.5727 0.3592